**Computed enthalpies of isomers of C8H8F2O (isolated molecules, 298.15 K, from a machine-learned potential, ±0.2 kcal/mol)**

isomer: relative enthalpy (kcal/mol)
CC#CCC(=O)/C=C\C(F)F: 1.6
CC#CCC(=O)/C=C/C(F)F: 0.0